Isomers of C8H12, calculated (isolated molecules, 298.15 K, ±1.5 kJ/mol)

isomer	ΔH relative to the lowest isomer listed (kJ/mol)
C=C(C)[C@H]1C=CCC1	0.0
C=C/C=C/C(=C)CC	36.2
C=C(C)C(=C)C1CC1	78.6